Calculated enthalpies of isomers (gas phase, 298.15 K, ±0.6 kcal/mol):

C10H9F2NO

isomer: relative enthalpy (kcal/mol)
- NC(=O)c1cccc(/C=C/C(F)F)c1: 0.0
- N#Cc1ccc([C@@H](O)CC(F)F)cc1: 7.6
- N#Cc1ccc(C[C@@H](O)C(F)F)cc1: 7.8
- O=C1N[C@@H](c2ccccc2)[C@@H]1C(F)F: 8.7
- O=C(CCF)/N=C/c1ccc(F)cc1: 15.7
- O=C(/C=C/c1ccncc1)CC(F)F: 19.4
- O=C[C@@H](/C=C/c1ccncc1)C(F)F: 28.2
- O=C[C@@H](/C=C/C(F)F)c1ccncc1: 30.2

C15H23N3O3

- CC[C@@H]1CCC[C@H](C(=O)Nc2ccc(NC(C)=O)[nH]2)CO1: 0.0
- CC(=O)Nc1c(N(CCO)C(C)(C)C)ccnc1C(C)=O: 12.3
- CCO[C@@]1(C(=O)OC)CCCC[C@@H]1/N=C/c1ccnn1C: 33.1
- Cn1ncc(CO[C@@H]2CCC[C@@H]3CC[C@H]3C2)c1NOC=O: 84.2

C9H15N3O2

- NC(=O)[C@@H]1CC[C@@]2(C(N)=O)NCC[C@@H]12: 0.0
- Cc1nc(C[C@@H](C)C(N)=O)c(CO)[nH]1: 9.9
- C[C@@](CCO)(CC(N)=O)n1cccn1: 32.0
- CC(=O)N(c1onnc1C)C(C)(C)C: 64.1
- CC(C)(C)N1OC[C@@H](C#N)[C@@H]1C(N)=O: 65.5
- CC(C)[C@@H](CO)COc1nccnn1: 71.1
- OCC[C@@H]1CCC[C@H]1Oc1cnn[nH]1: 72.1
- C#C[C@@]1(NC(C)=O)CCCO[C@H]1NN: 90.3